## Bond strengths of CC(C)CC#CCS (calculated, gas phase, 298.15 K, from a machine-learned potential, ±0.5 kcal/mol)

bond	radicals formed	bond dissociation enthalpy (kcal/mol)
C-C	[CH2]C(C)C + [C]#CCS	125.9
C-C	[C]#CCC(C)C + [CH2]S	116.4
C-H	[CH2]C(C)CC#CCS + [H] (hydrogen atom)	101.9
C-H	C[C](C)CC#CCS + [H] (hydrogen atom)	97.9
C-C	[CH3] (methyl radical) + C[CH]CC#CCS	89.7
C-H	CC(C)[CH]C#CCS + [H] (hydrogen atom)	89.3
S-H	CC(C)CC#CC[S] + [H] (hydrogen atom)	87.4
C-H	CC(C)CC#C[CH]S + [H] (hydrogen atom)	84.0
C-C	C[CH]C (isopropyl radical) + [CH2]C#CCS	77.2
C-S	[CH2]C#CCC(C)C + [SH] (sulfanyl radical)	61.6